## Calculated enthalpies of isomers (gas phase, 298.15 K)

### C3H4F2O (±0.7 kJ/mol)

isomer: relative enthalpy (kJ/mol)
O/C(=C\F)CF: 0.0
O/C(=C/F)CF: 10.6

### C12H15N7O3 (±1.3 kJ/mol)

NC/C(=C\OCc1ccc(NN)c(C(=O)O)c1)c1nn[nH]n1: 0.0
NC/C(=C/OCc1ccc(NN)c(C(=O)O)c1)c1nn[nH]n1: 9.0

### C5H7NO5 (±0.9 kJ/mol)

O=C1O[C@H](CO)C[C@H]1[N+](=O)[O-]: 0.0
O=C1O[C@H](CO)C[C@@H]1[N+](=O)[O-]: 3.1